Computed effects of one substituent (gas phase, 298.15 K, ±2 kJ/mol):

**Bond dissociation enthalpy**

substituent,molecule,product,bond dissociation enthalpy (kJ/mol)
methylsulfonyl,CS(=O)(=O)c1cccc(Br)n1,CS(=O)(=O)c1[c]ccc(Br)n1 + [H],488.3
formyl,O=Cc1cccc(Br)n1,O=Cc1[c]ccc(Br)n1 + [H],485.4
benzyl,Brc1cccc(Cc2ccccc2)n1,Brc1cc[c]c(Cc2ccccc2)n1 + [H],476.3
acetamido,CC(=O)Nc1cccc(Br)n1,CC(=O)Nc1[c]ccc(Br)n1 + [H],480.8
methylthio,CSc1cccc(Br)n1,CSc1[c]ccc(Br)n1 + [H],478.9
methoxy,COc1cccc(Br)n1,COc1[c]ccc(Br)n1 + [H],483.4
mercapto,Sc1cccc(Br)n1,Sc1[c]ccc(Br)n1 + [H],479.0
aminomethyl,NCc1cccc(Br)n1,NCc1[c]ccc(Br)n1 + [H],476.7
isopropyl,CC(C)c1cccc(Br)n1,CC(C)c1[c]ccc(Br)n1 + [H],475.8
methoxycarbonyl,COC(=O)c1cccc(Br)n1,COC(=O)c1[c]ccc(Br)n1 + [H],484.4
nitro,O=[N+]([O-])c1cccc(Br)n1,O=[N+]([O-])c1[c]ccc(Br)n1 + [H],486.1
ethynyl,C#Cc1cccc(Br)n1,C#Cc1[c]ccc(Br)n1 + [H],480.3
hydroxymethyl,OCc1cccc(Br)n1,OCc1[c]ccc(Br)n1 + [H],477.7
acetyl,CC(=O)c1cccc(Br)n1,CC(=O)c1[c]ccc(Br)n1 + [H],485.0
H,Brc1ccccn1 (2-bromopyridine),Brc1cc[c]cn1 + [H],477.5
dimethylamino,CN(C)c1cccc(Br)n1,CN(C)c1[c]ccc(Br)n1 + [H],469.5
trifluoromethyl,FC(F)(F)c1cccc(Br)n1,FC(F)(F)c1[c]ccc(Br)n1 + [H],482.8
amino,Nc1cccc(Br)n1,Nc1[c]ccc(Br)n1 + [H],476.5
tert-butyl,CC(C)(C)c1cccc(Br)n1,CC(C)(C)c1[c]ccc(Br)n1 + [H],471.7
ethyl,CCc1cccc(Br)n1,CCc1[c]ccc(Br)n1 + [H],475.6

substituent,molecule,product,bond dissociation enthalpy (kJ/mol)
carboxy,O=C(O)CCc1cccc(C(F)(F)F)c1,O=C(O)CCc1[c]c(C(F)(F)F)ccc1 + [H],475.5
nitro,O=[N+]([O-])CCc1cccc(C(F)(F)F)c1,O=[N+]([O-])CCc1[c]c(C(F)(F)F)ccc1 + [H],476.5
bromo,FC(F)(F)c1cccc(CCBr)c1,FC(F)(F)c1[c]c(CCBr)ccc1 + [H],477.7
acetoxy,CC(=O)OCCc1cccc(C(F)(F)F)c1,CC(=O)OCCc1[c]c(C(F)(F)F)ccc1 + [H],476.5
fluoro,FCCc1cccc(C(F)(F)F)c1,FCCc1[c]c(C(F)(F)F)ccc1 + [H],476.4
H,CCc1cccc(C(F)(F)F)c1,CCc1[c]c(C(F)(F)F)ccc1 + [H],476.4
acetyl,CC(=O)CCc1cccc(C(F)(F)F)c1,CC(=O)CCc1[c]c(C(F)(F)F)ccc1 + [H],475.1
aminomethyl,NCCCc1cccc(C(F)(F)F)c1,NCCCc1[c]c(C(F)(F)F)ccc1 + [H],476.1
tert-butyl,CC(C)(C)CCc1cccc(C(F)(F)F)c1,CC(C)(C)CCc1[c]c(C(F)(F)F)ccc1 + [H],476.5
cyclopropyl,FC(F)(F)c1cccc(CCC2CC2)c1,FC(F)(F)c1[c]c(CCC2CC2)ccc1 + [H],476.9
isopropyl,CC(C)CCc1cccc(C(F)(F)F)c1,CC(C)CCc1[c]c(C(F)(F)F)ccc1 + [H],475.9
ethynyl,C#CCCc1cccc(C(F)(F)F)c1,C#CCCc1[c]c(C(F)(F)F)ccc1 + [H],476.3
hydroxymethyl,OCCCc1cccc(C(F)(F)F)c1,OCCCc1[c]c(C(F)(F)F)ccc1 + [H],476.7
mercapto,FC(F)(F)c1cccc(CCS)c1,FC(F)(F)c1[c]c(CCS)ccc1 + [H],476.4
methoxycarbonyl,COC(=O)CCc1cccc(C(F)(F)F)c1,COC(=O)CCc1[c]c(C(F)(F)F)ccc1 + [H],475.8
chloro,FC(F)(F)c1cccc(CCCl)c1,FC(F)(F)c1[c]c(CCCl)ccc1 + [H],476.5
phenyl,FC(F)(F)c1cccc(CCc2ccccc2)c1,FC(F)(F)c1[c]c(CCc2ccccc2)ccc1 + [H],477.0
amino,NCCc1cccc(C(F)(F)F)c1,NCCc1[c]c(C(F)(F)F)ccc1 + [H],476.4
carbamoyl,NC(=O)CCc1cccc(C(F)(F)F)c1,NC(=O)CCc1[c]c(C(F)(F)F)ccc1 + [H],475.1
methoxy,COCCc1cccc(C(F)(F)F)c1,COCCc1[c]c(C(F)(F)F)ccc1 + [H],475.8

**Proton affinity**

substituent,molecule,product,proton affinity (kJ/mol)
trifluoromethyl,NC(=O)N1CCN(C(F)(F)F)CC1,NC(=O)N1CC[NH+](C(F)(F)F)CC1,866.4
nitro,NC(=O)N1CCN([N+](=O)[O-])CC1,NC(=O)N1CC[NH+]([N+](=O)[O-])CC1,828.8
cyano,N#CN1CCN(C(N)=O)CC1,N#C[NH+]1CCN(C(N)=O)CC1,825.2
ethyl,CCN1CCN(C(N)=O)CC1,CC[NH+]1CCN(C(N)=O)CC1,961.0
hydroxymethyl,NC(=O)N1CCN(CO)CC1,NC(=O)N1CC[NH+](CO)CC1,938.8
chloro,NC(=O)N1CCN(Cl)CC1,NC(=O)N1CC[NH+](Cl)CC1,887.3
acetoxy,CC(=O)ON1CCN(C(N)=O)CC1,CC(=O)O[NH+]1CCN(C(N)=O)CC1,926.8
methylthio,CSN1CCN(C(N)=O)CC1,CS[NH+]1CCN(C(N)=O)CC1,920.6
phenyl,NC(=O)N1CCN(c2ccccc2)CC1,NC(=O)N1CC[NH+](c2ccccc2)CC1,949.7
acetamido,CC(=O)NN1CCN(C(N)=O)CC1,CC(=O)N[NH+]1CCN(C(N)=O)CC1,936.8
mercapto,NC(=O)N1CCN(S)CC1,NC(=O)N1CC[NH+](S)CC1,899.1
amino,NC(=O)N1CCN(N)CC1,NC(=O)N1CC[NH+](N)CC1,931.1
H,NC(=O)N1CCNCC1,NC(=O)N1CC[NH2+]CC1,938.7
methyl,CN1CCN(C(N)=O)CC1,C[NH+]1CCN(C(N)=O)CC1,952.9
aminomethyl,NCN1CCN(C(N)=O)CC1,NC[NH+]1CCN(C(N)=O)CC1,967.3
hydroxy,NC(=O)N1CCN(O)CC1,NC(=O)N1CC[NH+](O)CC1,905.3
bromo,NC(=O)N1CCN(Br)CC1,NC(=O)N1CC[NH+](Br)CC1,897.6
tert-butyl,CC(C)(C)N1CCN(C(N)=O)CC1,CC(C)(C)[NH+]1CCN(C(N)=O)CC1,981.5
ethynyl,C#CN1CCN(C(N)=O)CC1,C#C[NH+]1CCN(C(N)=O)CC1,884.7
dimethylamino,CN(C)N1CCN(C(N)=O)CC1,CN(C)[NH+]1CCN(C(N)=O)CC1,948.6